Relaxed molecules: calculated positions (Å); atoms in the order of the SMILES, hydrogens last

**N#CCc1cc(=O)[nH]c(=O)[nH]1**

Bonds of each atom but hydrogen, with their lengths:
N1: C2 1.155
C2: N1 1.155, C3 1.465
C3: C2 1.465, C4 1.505, H12 1.091, H13 1.087
C4: C3 1.505, C5 1.345, N11 1.373
C5: C4 1.345, C6 1.457, H14 1.076
C6: C5 1.457, O7 1.211, N8 1.397
O7: C6 1.211
N8: C6 1.397, C9 1.377, H15 1.009
C9: N8 1.377, O10 1.207, N11 1.385
O10: C9 1.207
N11: C4 1.373, C9 1.385, H16 1.008

Angles: N1–C2–C3 177°, C2–C3–C4 112°, C3–C4–C5 122°, C3–C4–N11 116°, C5–C4–N11 121°, C4–C5–C6 120°, C5–C6–O7 125°, C5–C6–N8 114°, O7–C6–N8 121°, C6–N8–C9 128°, N8–C9–O10 124°, N8–C9–N11 113°, O10–C9–N11 123°, C4–N11–C9 124°

atom  x (Å)   y (Å)   z (Å)
N1    -1.627  -0.167  3.310
C2    -0.673  -0.361  2.688
C3    0.523   -0.542  1.862
C4    0.264   -0.234  0.412
C5    0.776   -0.976  -0.586
C6    0.547   -0.590  -1.972
O7    0.967   -1.180  -2.943
N8    -0.226  0.564   -2.117
C9    -0.784  1.335   -1.122
O10   -1.470  2.307   -1.328
N11   -0.479  0.892   0.154
H12   1.299   0.123   2.244
H13   0.881   -1.564  1.958
H14   1.363   -1.858  -0.398
H15   -0.419  0.863   -3.061
H16   -0.943  1.389   0.898

**N#C[C@](N)(F)C[N+](=O)[O-]**

Bonds of each atom but hydrogen, with their lengths:
N1: C2 1.156
C2: N1 1.156, C3 1.480
C3: C2 1.480, N4 1.403, F5 1.401, C6 1.529
N4: C3 1.403, H10 1.009, H11 1.009
F5: C3 1.401
C6: C3 1.529, N7 1.494, H12 1.082, H13 1.087
N7: C6 1.494, O8 1.214, O9 1.225
O8: N7 1.214
O9: N7 1.225

Angles: N1–C2–C3 178°, C2–C3–N4 109°, C2–C3–F5 106°, C2–C3–C6 108°, N4–C3–F5 114°, N4–C3–C6 113°, F5–C3–C6 106°, C3–C6–N7 111°, C6–N7–O8 117°, C6–N7–O9 117°, O8–N7–O9 126°

atom  x (Å)   y (Å)   z (Å)
N1    0.930   -1.469  -2.606
C2    0.603   -0.754  -1.759
C3    0.177   0.129   -0.650
N4    -1.074  0.688   -0.951
F5    1.196   1.078   -0.497
C6    0.179   -0.696  0.637
N7    0.046   0.180   1.840
O8    0.855   0.020   2.731
O9    -0.883  0.978   1.856
H10   -1.058  1.212   -1.813
H11   -1.425  1.238   -0.181
H12   1.118   -1.223  0.747
H13   -0.665  -1.381  0.646

**O=[N+]([O-])[C@@H]1CC[C@@H]([SiH3])CC1**

Bonds of each atom but hydrogen, with their lengths:
O1: N2 1.222
N2: O1 1.222, O3 1.222, C4 1.502
O3: N2 1.222
C4: N2 1.502, C5 1.521, C10 1.520, H11 1.088
C5: C4 1.521, C6 1.528, H12 1.090, H13 1.091
C6: C5 1.528, C7 1.533, H14 1.094, H15 1.092
C7: C6 1.533, Si8 1.876, C9 1.532, H16 1.097
Si8: C7 1.876, H17 1.479, H18 1.477, H19 1.478
C9: C7 1.532, C10 1.527, H20 1.092, H21 1.096
C10: C4 1.520, C9 1.527, H22 1.091, H23 1.091

Angles: O1–N2–O3 125°, O1–N2–C4 118°, O3–N2–C4 117°, N2–C4–C5 109°, N2–C4–C10 109°, C5–C4–C10 112°, C4–C5–C6 110°, C5–C6–C7 112°, C6–C7–Si8 112°, C6–C7–C9 110°, Si8–C7–C9 111°, C7–C9–C10 112°, C4–C10–C9 110°

atom  x (Å)   y (Å)   z (Å)
O1    -2.104  1.100   3.193
N2    -1.567  0.158   2.629
O3    -1.557  -0.993  3.040
C4    -0.864  0.433   1.331
C5    -1.537  -0.356  0.219
C6    -0.815  -0.097  -1.102
C7    0.677   -0.436  -1.008
Si8   1.562   -0.115  -2.631
C9    1.322   0.339   0.146
C10   0.607   0.076   1.469
H11   -0.992  1.503   1.180
H12   -2.587  -0.074  0.147
H13   -1.489  -1.417  0.469
H14   -0.931  0.956   -1.376
H15   -1.293  -0.680  -1.892
H16   0.771   -1.507  -0.792
H17   1.459   1.322   -2.967
H18   0.944   -0.902  -3.718
H19   2.990   -0.477  -2.517
H20   2.376   0.073   0.246
H21   1.291   1.412   -0.074
H22   1.055   0.661   2.274
H23   0.685   -0.979  1.736

**Fc1cc(-c2ccco2)on1**

Bonds of each atom but hydrogen, with their lengths:
F1: C2 1.315
C2: F1 1.315, C3 1.412, N11 1.301
C3: C2 1.412, C4 1.359, H12 1.073
C4: C3 1.359, C5 1.438, O10 1.346
C5: C4 1.438, C6 1.360, O9 1.360
C6: C5 1.360, C7 1.428, H13 1.075
C7: C6 1.428, C8 1.355, H14 1.075
C8: C7 1.355, O9 1.358, H15 1.075
O9: C5 1.360, C8 1.358
O10: C4 1.346, N11 1.395
N11: C2 1.301, O10 1.395

Angles: F1–C2–C3 126°, F1–C2–N11 120°, C3–C2–N11 115°, C2–C3–C4 102°, C3–C4–C5 133°, C3–C4–O10 111°, C5–C4–O10 117°, C4–C5–C6 133°, C4–C5–O9 116°, C6–C5–O9 111°, C5–C6–C7 106°, C6–C7–C8 106°, C7–C8–O9 111°, C5–O9–C8 106°, C4–O10–N11 109°, C2–N11–O10 104°

atom  x (Å)   y (Å)   z (Å)
F1    -1.843  -3.848  0.657
C2    -1.267  -2.782  0.146
C3    -0.890  -1.625  0.862
C4    -0.356  -0.854  -0.121
C5    0.228   0.460   -0.118
C6    0.765   1.240   -1.094
C7    1.176   2.445   -0.447
C8    0.856   2.300   0.862
O9    0.276   1.092   1.085
O10   -0.409  -1.492  -1.305
N11   -1.001  -2.742  -1.127
H12   -0.998  -1.409  1.907
H13   0.850   0.980   -2.134
H14   1.644   3.302   -0.896
H15   0.970   2.930   1.725